Relaxed molecules: computed positions (Å); atoms in the order of the SMILES, hydrogens last

{"atoms": ["C", "C", "O", "C", "O", "C", "O", "C", "O", "H", "H", "H", "H", "H", "H", "H", "H"],
 "positions": [[0.044, -2.126, -0.771], [0.167, -1.393, 0.529], [-0.106, -1.888, 1.599], [0.646, 0.055, 0.5], [0.597, 0.605, 1.781], [-0.214, 0.875, -0.468], [-1.574, 0.611, -0.289], [0.074, 2.342, -0.249], [-0.812, 3.121, 0.0], [-0.012, -3.193, -0.586], [0.878, -1.899, -1.434], [-0.874, -1.796, -1.258], [1.678, 0.054, 0.125], [0.272, -0.102, 2.357], [0.087, 0.63, -1.495], [-1.976, 1.445, -0.012], [1.124, 2.66, -0.329]]}

Bonds of each atom but hydrogen, with their lengths:
C1: C2 1.497, H10 1.084, H11 1.089, H12 1.090
C2: C1 1.497, O3 1.210, C4 1.525
O3: C2 1.210
C4: C2 1.525, O5 1.395, C6 1.533, H13 1.098
O5: C4 1.395, H14 0.968
C6: C4 1.533, O7 1.397, C8 1.511, H15 1.098
O7: C6 1.397, H16 0.966
C8: C6 1.511, O9 1.206, H17 1.100
O9: C8 1.206

Double bonds: C2=O3, C8=O9

C4 [C@H]: H13, O5, C6 anticlockwise seen from C2
C6 [C@@H]: H15, O7, C8 clockwise seen from C4

SMILES: CC(=O)[C@H](O)[C@@H](O)C=O

{"atoms": ["C", "C", "C", "C", "O", "C", "N", "H", "H", "H", "H", "H"],
 "positions": [[-1.931, 0.723, -1.25], [-0.906, 0.417, -0.698], [0.35, 0.063, -0.018], [0.088, -0.461, 1.388], [1.195, 1.188, 0.125], [1.041, -0.985, -0.814], [1.599, -1.796, -1.42], [-2.836, 0.99, -1.737], [-0.537, -1.35, 1.348], [1.039, -0.701, 1.857], [-0.416, 0.316, 1.956], [1.312, 1.596, -0.737]]}

Bonds of each atom but hydrogen, with their lengths:
C1: C2 1.204, H8 1.062
C2: C1 1.204, C3 1.471
C3: C2 1.471, C4 1.523, O5 1.414, C6 1.486
C4: C3 1.523, H9 1.087, H10 1.087, H11 1.086
O5: C3 1.414, H12 0.961
C6: C3 1.486, N7 1.156
N7: C6 1.156

Triple bonds: C1#C2, C6#N7

SMILES: C#C[C@](C)(O)C#N

{"atoms": ["C", "C", "C", "C", "C", "C", "C", "C", "C", "N", "N", "N", "C", "C", "H", "H", "H", "H", "H", "H", "H", "H", "H", "H", "H", "H", "H"],
 "positions": [[-4.874, 0.051, 1.082], [-3.404, 0.074, 0.774], [-2.621, -1.073, 0.895], [-1.265, -1.053, 0.595], [-0.653, 0.121, 0.156], [0.773, 0.132, -0.164], [1.624, -0.856, -0.619], [2.885, -0.235, -0.746], [4.17, -0.835, -1.245], [5.373, -0.058, -0.986], [2.827, 1.044, -0.389], [1.538, 1.246, -0.054], [-1.435, 1.272, 0.028], [-2.787, 1.247, 0.338], [-5.463, 0.135, 0.168], [-5.152, 0.883, 1.729], [-5.156, -0.874, 1.578], [-3.077, -1.993, 1.238], [-0.672, -1.949, 0.717], [1.362, -1.873, -0.856], [4.09, -0.99, -2.322], [4.292, -1.825, -0.804], [5.477, 0.064, 0.013], [5.241, 0.877, -1.349], [1.268, 2.13, 0.334], [-0.991, 2.188, -0.342], [-3.374, 2.15, 0.231]]}

Bonds of each atom but hydrogen, with their lengths:
C1: C2 1.502, H15 1.091, H16 1.090, H17 1.087
C2: C1 1.502, C3 1.394, C14 1.395
C3: C2 1.394, C4 1.389, H18 1.083
C4: C3 1.389, C5 1.395, H19 1.081
C5: C4 1.395, C6 1.462, C13 1.397
C6: C5 1.462, C7 1.381, N12 1.356
C7: C6 1.381, C8 1.411, H20 1.077
C8: C7 1.411, C9 1.503, N11 1.329
C9: C8 1.503, N10 1.455, H21 1.091, H22 1.091
N10: C9 1.455, H23 1.012, H24 1.012
N11: C8 1.329, N12 1.347
N12: C6 1.356, N11 1.347, H25 1.002
C13: C5 1.397, C14 1.387, H26 1.083
C14: C2 1.395, C13 1.387, H27 1.082

Aromatic bonds: C2:C3, C2:C14, C3:C4, C4:C5, C5:C13, C6:C7, C6:N12, C7:C8, C8:N11, N11:N12, C13:C14

SMILES: Cc1ccc(-c2cc(CN)n[nH]2)cc1

{"atoms": ["O", "C", "C", "C", "N", "O", "O", "O", "C", "C", "C", "C", "H", "H", "H", "H", "H", "H", "H", "H", "H"],
 "positions": [[-1.174, -0.635, -1.526], [-0.846, -1.185, -0.508], [-0.402, -2.613, -0.487], [0.847, -3.055, -0.415], [1.982, -2.155, -0.29], [3.066, -2.688, -0.097], [1.787, -0.953, -0.386], [-0.926, -0.691, 0.724], [-1.331, 0.699, 0.831], [-0.141, 1.6, 0.832], [-0.332, 3.017, 0.366], [0.447, 2.046, -0.473], [-1.19, -3.347, -0.589], [1.145, -4.089, -0.432], [-1.999, 0.936, 0.005], [-1.874, 0.745, 1.77], [0.548, 1.444, 1.651], [-1.315, 3.3, 0.02], [0.205, 3.793, 0.89], [1.519, 2.157, -0.519], [-0.017, 1.67, -1.372]]}

Bonds of each atom but hydrogen, with their lengths:
O1: C2 1.203
C2: O1 1.203, C3 1.496, O8 1.330
C3: C2 1.496, C4 1.327, H13 1.082
C4: C3 1.327, N5 1.454, H14 1.076
N5: C4 1.454, O6 1.223, O7 1.221
O6: N5 1.223
O7: N5 1.221
O8: C2 1.330, C9 1.452
C9: O8 1.452, C10 1.493, H15 1.088, H16 1.086
C10: C9 1.493, C11 1.504, C12 1.499, H17 1.082
C11: C10 1.504, C12 1.501, H18 1.080, H19 1.079
C12: C10 1.499, C11 1.501, H20 1.079, H21 1.079

Double bonds: O1=C2, C3=C4, N5=O6

C3=C4 Z: C2 and N5 on the same side

SMILES: O=C(/C=C\[N+](=O)[O-])OCC1CC1

{"atoms": ["C", "Si", "C", "C", "C", "O", "C", "O", "C", "C", "O", "H", "H", "H", "H", "H", "H", "H", "H", "H", "H", "H", "H", "H", "H"],
 "positions": [[-1.721, 0.794, -1.841], [-0.344, 1.494, -0.799], [-0.991, 2.241, 0.781], [0.692, 2.705, -1.757], [0.873, 0.062, -0.344], [2.042, 0.054, -0.69], [0.354, -1.126, 0.483], [-0.824, -1.133, 0.789], [1.323, -2.204, 0.871], [0.647, -3.358, 1.587], [0.079, -2.962, 2.82], [-1.332, 0.295, -2.731], [-2.307, 0.074, -1.272], [-2.385, 1.593, -2.174], [-1.645, 3.086, 0.559], [-1.561, 1.507, 1.348], [-0.178, 2.608, 1.408], [1.531, 3.058, -1.157], [0.1, 3.569, -2.058], [1.101, 2.242, -2.655], [1.843, -2.535, -0.031], [2.089, -1.751, 1.505], [-0.11, -3.804, 0.936], [1.382, -4.126, 1.818], [-0.655, -2.382, 2.604]]}

Bonds of each atom but hydrogen, with their lengths:
C1: Si2 1.863, H12 1.092, H13 1.089, H14 1.091
Si2: C1 1.863, C3 1.864, C4 1.859, C5 1.934
C3: Si2 1.864, H15 1.091, H16 1.089, H17 1.090
C4: Si2 1.859, H18 1.090, H19 1.090, H20 1.090
C5: Si2 1.934, O6 1.219, C7 1.538
O6: C5 1.219
C7: C5 1.538, O8 1.217, C9 1.501
O8: C7 1.217
C9: C7 1.501, C10 1.517, H21 1.093, H22 1.093
C10: C9 1.517, O11 1.414, H23 1.094, H24 1.088
O11: C10 1.414, H25 0.960

Double bonds: C5=O6, C7=O8

SMILES: C[Si](C)(C)C(=O)C(=O)CCO

{"atoms": ["C", "S", "O", "O", "C", "C", "O", "C", "C", "C", "C", "C", "C", "H", "H", "H", "H", "H", "H", "H", "H", "H", "H"],
 "positions": [[2.912, -0.093, -1.955], [1.66, -1.278, -1.592], [2.189, -2.589, -1.831], [0.445, -0.867, -2.233], [1.417, -1.131, 0.171], [0.876, 0.232, 0.573], [1.664, 1.144, 0.727], [-0.581, 0.411, 0.781], [-1.523, -0.502, 0.307], [-2.878, -0.269, 0.511], [-3.295, 0.863, 1.201], [-2.357, 1.777, 1.678], [-1.006, 1.557, 1.462], [2.586, 0.889, -1.628], [3.031, -0.127, -3.035], [3.832, -0.388, -1.458], [2.385, -1.28, 0.642], [0.757, -1.959, 0.418], [-1.213, -1.369, -0.258], [-3.606, -0.97, 0.128], [-4.349, 1.037, 1.365], [-2.682, 2.657, 2.212], [-0.262, 2.257, 1.814]]}

Bonds of each atom but hydrogen, with their lengths:
C1: S2 1.762, H14 1.085, H15 1.087, H16 1.086
S2: C1 1.762, O3 1.434, O4 1.434, C5 1.786
O3: S2 1.434
O4: S2 1.434
C5: S2 1.786, C6 1.521, H17 1.087, H18 1.087
C6: C5 1.521, O7 1.215, C8 1.483
O7: C6 1.215
C8: C6 1.483, C9 1.395, C13 1.399
C9: C8 1.395, C10 1.390, H19 1.080
C10: C9 1.390, C11 1.390, H20 1.081
C11: C10 1.390, C12 1.394, H21 1.081
C12: C11 1.394, C13 1.386, H22 1.079
C13: C8 1.399, C12 1.386, H23 1.080

Double bonds: S2=O3, S2=O4, C6=O7
Aromatic bonds: C8:C9, C8:C13, C9:C10, C10:C11, C11:C12, C12:C13

SMILES: CS(=O)(=O)CC(=O)c1ccccc1

{"atoms": ["N", "C", "C", "C", "C", "O", "C", "C", "C", "O", "H", "H", "H", "H", "H", "H", "H", "H", "H", "H", "H"],
 "positions": [[2.722, 1.869, 1.434], [2.369, 0.786, 1.234], [1.88, -0.567, 0.98], [0.376, -0.673, 1.237], [-0.098, -2.07, 0.925], [0.616, -2.962, 0.537], [-0.47, 0.345, 0.466], [-0.274, 0.288, -1.044], [-1.259, 1.175, -1.773], [-2.565, 0.68, -1.506], [2.108, -0.838, -0.049], [2.421, -1.268, 1.613], [0.183, -0.518, 2.305], [-1.181, -2.235, 1.069], [-0.233, 1.348, 0.828], [-1.523, 0.166, 0.694], [-0.398, -0.735, -1.408], [0.735, 0.608, -1.312], [-1.159, 2.207, -1.423], [-1.052, 1.155, -2.846], [-3.201, 1.235, -1.96]]}

Bonds of each atom but hydrogen, with their lengths:
N1: C2 1.157
C2: N1 1.157, C3 1.461
C3: C2 1.461, C4 1.529, H11 1.088, H12 1.088
C4: C3 1.529, C5 1.508, C7 1.532, H13 1.096
C5: C4 1.508, O6 1.207, H14 1.105
O6: C5 1.207
C7: C4 1.532, C8 1.524, H15 1.092, H16 1.092
C8: C7 1.524, C9 1.513, H17 1.093, H18 1.092
C9: C8 1.513, O10 1.422, H19 1.094, H20 1.093
O10: C9 1.422, H21 0.958

Double bond: C5=O6
Triple bond: N1#C2

C4 [C@H]: H13, C5, C7 anticlockwise seen from C3

SMILES: N#CC[C@H](C=O)CCCO

{"atoms": ["C", "S", "O", "C", "C", "Cl", "C", "N", "H", "H", "H", "H", "H", "H"],
 "positions": [[-1.422, 0.474, -1.835], [-0.398, 1.234, -0.573], [0.91, 1.547, -1.195], [-0.111, -0.304, 0.351], [1.039, -0.075, 1.317], [0.577, 1.083, 2.594], [1.457, -1.334, 1.928], [1.77, -2.353, 2.377], [-2.319, 0.063, -1.375], [-0.845, -0.298, -2.341], [-1.69, 1.261, -2.534], [0.177, -1.07, -0.37], [-1.019, -0.596, 0.878], [1.878, 0.367, 0.78]]}

Bonds of each atom but hydrogen, with their lengths:
C1: S2 1.794, H9 1.089, H10 1.089, H11 1.086
S2: C1 1.794, O3 1.482, C4 1.817
O3: S2 1.482
C4: S2 1.817, C5 1.519, H12 1.091, H13 1.090
C5: C4 1.519, Cl6 1.785, C7 1.461, H14 1.090
Cl6: C5 1.785
C7: C5 1.461, N8 1.157
N8: C7 1.157

Double bond: S2=O3
Triple bond: C7#N8

C5 [C@@H]: H14, Cl6, C7 clockwise seen from C4

SMILES: C[S@](=O)C[C@@H](Cl)C#N